Reaction enthalpies from bond strengths, calculated (gas phase, 298.15 K, bond dissociation enthalpies in kcal/mol, machine-learned potential, ±0.5 kcal/mol)

CSC1(C(=O)O)CC1 + hydrogen ([H][H]) -> carboxycyclopropane (O=C(O)C1CC1) + methanethiol (CS)
Broken: C-S in CSC1(C(=O)O)CC1 80.8, H-H in hydrogen ([H][H]) 104.1
Formed: C-H in carboxycyclopropane (O=C(O)C1CC1) 108.8, S-H in methanethiol (CS) 86.1
ΔH = 184.9 - 194.9 = -10.0 kcal/mol

CSC1(Cl)CC1Cl + chloromethane (CCl) -> methane (C) + CSC1(Cl)C(Cl)C1Cl
Broken: H-C in CSC1(Cl)CC1Cl 107.7, C-Cl in chloromethane (CCl) 83.6
Formed: H-C in methane (C) 104.7, C-Cl in CSC1(Cl)C(Cl)C1Cl 87.1
ΔH = 191.3 - 191.8 = -0.5 kcal/mol